## Computed electron affinities of radicals (gas phase, 298.15 K, from a machine-learned potential, ±0.02 eV)

| radical | anion | electron affinity (eV) |
| --- | --- | --- |
| O=C([CH]Br)CC(O)S | O=C([CH-]Br)CC(O)S | 2.793 |
| O=C([CH]C(O)S)CBr | O=C([CH-]C(O)S)CBr | 2.934 |
| [O]C(S)CC(=O)CBr | O=C(CBr)CC([O-])S | 3.282 |
| O=C(CBr)CC(O)[S] | O=C(CBr)CC(O)[S-] | 2.916 |